Calculated conformers (isolated molecules, atoms numbered as in the SMILES, hydrogens last, ±0.4 kJ/mol)

OC[C@@H]1CN[C@H](CSc2ccc3nncnc3c2)C1:

{"conformer": "1", "shape": "H20-O1-C2-C3 -37°; O1-C2-C3-C4 63°; N5-C6-C7-S8 175°; C6-C7-S8-C9 -75°; C7-S8-C9-C10 175°; hydrogen bond O1-H···N5 2.00 Å", "relative_energy_kj_per_mol": 0.00}
{"conformer": "2", "shape": "H20-O1-C2-C3 -68°; O1-C2-C3-C4 -65°; N5-C6-C7-S8 64°; C6-C7-S8-C9 77°; C7-S8-C9-C10 -176°", "relative_energy_kj_per_mol": 8.41}
{"conformer": "3", "shape": "H20-O1-C2-C3 175°; O1-C2-C3-C4 -68°; N5-C6-C7-S8 -179°; C6-C7-S8-C9 -175°; C7-S8-C9-C10 179°", "relative_energy_kj_per_mol": 12.08}
{"conformer": "4", "shape": "H20-O1-C2-C3 180°; O1-C2-C3-C4 63°; N5-C6-C7-S8 173°; C6-C7-S8-C9 -68°; C7-S8-C9-C10 -18°", "relative_energy_kj_per_mol": 15.90}
{"conformer": "5", "shape": "H20-O1-C2-C3 -178°; O1-C2-C3-C4 -62°; N5-C6-C7-S8 67°; C6-C7-S8-C9 -173°; C7-S8-C9-C10 178°", "relative_energy_kj_per_mol": 17.64}

FC(F)(F)Oc1ncsn1:

{"conformer": "1", "shape": "F1-C2-O5-C6 179°; C2-O5-C6-N7 -180°", "relative_energy_kj_per_mol": 0.00}
{"conformer": "2", "shape": "F1-C2-O5-C6 62°; C2-O5-C6-N7 -1°", "relative_energy_kj_per_mol": 2.86}

O=C(Cc1ccoc1F)c1nc(/N=C/n2cnnc2)n[nH]1:

{"conformer": "1", "shape": "O1-C2-C3-C4 -105°; C2-C3-C4-C5 67°; O1-C2-C10-N11 -178°; N11-C12-N13-C14 -7°; N13-C14-N15-C16 -1°", "relative_energy_kj_per_mol": 0.00}
{"conformer": "2", "shape": "O1-C2-C3-C4 -5°; C2-C3-C4-C5 59°; O1-C2-C10-N11 179°; N11-C12-N13-C14 -5°; N13-C14-N15-C16 -1°", "relative_energy_kj_per_mol": 4.04}
{"conformer": "3", "shape": "O1-C2-C3-C4 99°; C2-C3-C4-C5 76°; O1-C2-C10-N11 176°; N11-C12-N13-C14 -7°; N13-C14-N15-C16 179°", "relative_energy_kj_per_mol": 4.14}